Distorted molecules, computed positions (Å) and forces (eV/Å, ±0.009). Atoms in the order of the SMILES, hydrogens last

c1csc(-c2ccncc2)c1

Energy above the relaxed shape: 0.202 eV

atom	x (Å)	y (Å)	z (Å)	Fx (eV/Å)	Fy (eV/Å)	Fz (eV/Å)
C1	2.112	0.398	2.293	1.147	0.534	1.577
C2	1.551	1.634	2.518	-0.198	-1.140	-0.866
S3	0.267	1.913	1.443	-0.344	0.175	-0.303
C4	0.456	0.385	0.665	-0.413	0.039	-0.138
C5	-0.425	-0.063	-0.437	0.780	0.213	0.658
C6	-0.241	-1.311	-1.023	-0.696	-0.486	-1.370
C7	-1.077	-1.690	-2.115	0.599	0.953	1.542
N8	-2.068	-0.903	-2.569	0.417	-0.510	-0.322
C9	-2.209	0.293	-2.011	0.381	0.187	1.283
C10	-1.420	0.758	-0.927	-0.838	-1.182	-1.611
C11	1.485	-0.291	1.256	0.495	-2.085	-0.681
H12	2.959	0.022	2.917	-0.913	0.270	-0.800
H13	1.782	2.357	3.241	0.369	0.738	0.778
H14	0.553	-1.966	-0.688	-0.157	-0.023	-0.074
H15	-0.934	-2.655	-2.573	-0.128	-0.041	-0.161
H16	-3.041	0.886	-2.364	0.058	0.136	-0.120
H17	-1.617	1.703	-0.510	-0.170	1.016	0.400
H18	1.795	-1.328	0.970	-0.388	1.207	0.209

C=CC(C=C)O/C=C\N

Energy above the relaxed shape: 1.058 eV

atom	x (Å)	y (Å)	z (Å)	Fx (eV/Å)	Fy (eV/Å)	Fz (eV/Å)
C1	1.091	-2.963	1.135	0.140	3.020	-0.460
C2	0.219	-2.064	0.637	5.167	2.274	2.114
C3	0.495	-0.526	0.669	2.002	-2.638	-1.789
C4	-0.388	0.086	1.620	0.772	0.935	3.509
C5	-1.337	0.939	1.360	-1.574	1.145	-1.022
O6	0.296	-0.078	-0.670	-1.809	-2.895	0.633
C7	0.779	1.088	-0.975	-0.428	3.616	-2.640
C8	0.150	1.869	-1.930	1.787	-0.540	2.340
N9	-1.118	1.534	-2.400	1.226	3.830	-0.620
H10	0.775	-3.929	1.201	-0.393	-2.614	0.130
H11	2.099	-2.682	1.486	-0.772	-0.147	-0.163
H12	-0.681	-2.253	0.280	-4.030	-1.343	-1.465
H13	1.597	-0.388	0.863	-1.002	0.040	0.374
H14	-0.130	0.017	2.710	-0.058	-0.554	-1.124
H15	-1.932	1.468	2.085	0.150	-0.232	0.408
H16	-1.591	1.185	0.349	-0.071	0.055	-0.495
H17	1.694	1.343	-0.518	1.013	0.577	0.332
H18	0.610	2.850	-2.205	-0.676	-1.139	0.147
H19	-1.378	0.628	-2.273	-0.721	-2.821	0.016
H20	-1.211	1.948	-3.309	-0.724	-0.570	-0.227

S=C(CS)OCc1ccco1

Energy above the relaxed shape: 0.460 eV

atom	x (Å)	y (Å)	z (Å)	Fx (eV/Å)	Fy (eV/Å)	Fz (eV/Å)
S1	-1.956	1.248	2.364	-0.007	0.000	0.005
C2	-0.512	1.373	1.615	0.003	0.010	-0.017
C3	0.465	2.481	1.884	-0.009	-0.016	-0.010
S4	0.144	3.891	0.786	0.000	-0.005	0.006
O5	-0.041	0.563	0.676	0.005	0.016	0.012
C6	-0.893	-0.514	0.233	0.011	-0.004	0.062
C7	-0.146	-1.310	-0.756	-0.130	0.175	0.575
C8	-0.188	-1.381	-2.110	-1.368	1.397	1.286
C9	0.771	-2.314	-2.394	1.335	-1.946	-8.060
C10	1.356	-2.783	-1.339	0.962	-0.665	2.966
O11	0.794	-2.167	-0.268	-0.229	0.289	0.912
H12	0.400	2.795	2.919	0.000	0.009	0.012
H13	1.475	2.150	1.651	0.009	0.000	0.001
H14	-1.055	4.179	1.306	0.000	-0.001	-0.005
H15	-1.792	-0.088	-0.209	-0.006	0.001	-0.006
H16	-1.178	-1.107	1.101	-0.005	0.001	0.008
H17	-0.838	-0.813	-2.752	0.114	-0.109	-0.071
H18	1.047	-2.671	-3.486	-0.627	0.813	2.486
H19	2.126	-3.498	-1.119	-0.054	0.039	-0.161

ClCBCC1CC1

Energy above the relaxed shape: 9.825 eV

atom	x (Å)	y (Å)	z (Å)	Fx (eV/Å)	Fy (eV/Å)	Fz (eV/Å)
Cl1	0.545	1.791	-2.962	-4.523	5.853	-1.678
C2	1.310	0.503	-2.545	8.312	-3.657	6.304
B3	1.278	-0.213	-0.960	-9.624	11.496	-5.190
C4	-0.037	0.516	-0.027	3.291	0.342	-1.869
C5	-0.375	-0.354	1.170	24.444	26.316	1.376
C6	-1.107	-1.200	1.161	-15.294	-23.733	8.338
C7	-1.489	0.007	1.973	-3.464	1.516	2.112
H8	2.528	0.865	-2.565	-2.487	-1.217	0.244
H9	1.372	-0.224	-3.238	-0.210	-2.569	-2.477
H10	1.728	-0.975	-0.623	5.910	-8.735	3.592
H11	-0.954	0.661	-0.586	-0.076	-0.014	-0.741
H12	0.401	1.641	0.047	-1.057	-2.411	0.774
H13	0.644	-0.088	1.952	-2.233	-1.983	-2.200
H14	-0.831	-2.065	2.075	-1.058	1.559	-2.941
H15	-1.740	-1.567	0.515	-2.765	-1.737	-3.692
H16	-2.250	0.660	1.586	-0.021	-0.018	-0.824
H17	-1.564	0.117	3.084	0.857	-1.007	-1.127

CP(C)COS(=O)(=O)O

Energy above the relaxed shape: 3.918 eV

atom	x (Å)	y (Å)	z (Å)	Fx (eV/Å)	Fy (eV/Å)	Fz (eV/Å)
C1	-0.667	-1.446	1.721	-3.054	1.945	-1.118
P2	0.129	0.232	1.865	-0.626	-0.490	-3.249
C3	-1.245	1.357	1.171	-3.830	-4.921	3.920
C4	0.952	0.034	0.146	3.102	6.401	1.620
O5	0.221	-0.093	-1.028	-3.005	-0.783	2.986
S6	0.821	-0.420	-2.344	6.371	6.880	3.689
O7	1.960	-1.106	-2.172	5.224	-4.806	0.827
O8	-0.137	-0.739	-3.175	-7.677	-2.128	-6.651
O9	1.517	1.054	-2.640	-4.949	1.218	-3.146
H10	-1.226	-1.623	0.719	0.788	0.570	1.700
H11	-0.026	-2.233	1.834	2.132	-1.758	0.311
H12	-1.362	-1.512	2.557	-0.383	-0.173	-0.131
H13	-0.972	2.321	1.156	1.106	3.307	-1.087
H14	-2.112	1.395	2.045	2.140	-0.137	-1.504
H15	-1.896	0.840	0.434	1.118	0.887	-0.386
H16	1.931	-0.403	0.246	-0.119	-1.346	-0.657
H17	1.517	1.306	-0.013	-1.642	-3.163	0.609
H18	0.722	1.558	-3.217	3.307	-1.503	2.269

CC(=O)N[C@H]1N[C@@H]1N(C)C

Energy above the relaxed shape: 0.371 eV

atom	x (Å)	y (Å)	z (Å)	Fx (eV/Å)	Fy (eV/Å)	Fz (eV/Å)
C1	-2.454	-2.943	-0.042	-0.064	0.180	0.104
C2	-1.539	-1.837	-0.502	0.967	-1.237	-1.078
O3	-0.612	-2.029	-1.269	0.522	-0.753	-0.558
N4	-1.732	-0.616	-0.069	-5.120	1.391	4.694
C5	-0.952	0.500	-0.299	1.357	0.751	-0.969
N6	-0.968	1.544	0.719	-0.174	-0.257	0.127
C7	0.256	0.759	0.499	0.146	0.136	-0.109
N8	1.348	1.392	-0.158	0.003	0.010	0.049
C9	2.162	0.399	-0.850	-0.023	0.011	-0.038
C10	2.150	2.154	0.787	0.002	0.023	0.012
H11	-3.321	-2.577	0.504	-0.006	-0.017	0.003
H12	-2.782	-3.507	-0.910	0.020	0.028	-0.016
H13	-1.887	-3.614	0.600	0.011	0.014	-0.007
H14	-2.521	-0.460	0.687	2.231	-0.411	-2.174
H15	-0.916	0.791	-1.340	0.149	0.187	-0.012
H16	-0.851	2.442	0.261	-0.035	-0.031	-0.051
H17	0.485	0.076	1.318	-0.015	-0.003	-0.008
H18	1.533	-0.187	-1.518	0.012	0.010	0.015
H19	2.931	0.909	-1.428	-0.006	-0.008	0.005
H20	2.655	-0.290	-0.150	0.009	-0.012	0.014
H21	2.616	1.512	1.548	0.003	0.000	0.003
H22	1.526	2.890	1.292	0.008	-0.015	-0.007
H23	2.939	2.678	0.250	0.001	0.002	0.003